Bond lengths and angles (calculated, isolated molecules, atoms numbered as in the SMILES, hydrogens last)

CCO[C@@]1([Si](C)(C)C)CCC[C@H]1Oc1cnsc1[N+](=O)[O-]

{"bond": "C1-C2", "length_angstrom": 1.510}
{"bond": "C2-O3", "length_angstrom": 1.416}
{"bond": "O3-C4", "length_angstrom": 1.429}
{"bond": "C4-Si5", "length_angstrom": 1.935}
{"bond": "Si5-C6", "length_angstrom": 1.867}
{"bond": "Si5-C7", "length_angstrom": 1.870}
{"bond": "Si5-C8", "length_angstrom": 1.874}
{"bond": "C4-C9", "length_angstrom": 1.535}
{"bond": "C9-C10", "length_angstrom": 1.529}
{"bond": "C10-C11", "length_angstrom": 1.544}
{"bond": "C11-C12", "length_angstrom": 1.530}
{"bond": "C12-O13", "length_angstrom": 1.441}
{"bond": "O13-C14", "length_angstrom": 1.332}
{"bond": "C14:C15", "length_angstrom": 1.429}
{"bond": "C15:N16", "length_angstrom": 1.315}
{"bond": "N16:S17", "length_angstrom": 1.640}
{"bond": "S17:C18", "length_angstrom": 1.708}
{"bond": "C18-N19", "length_angstrom": 1.428}
{"bond": "N19=O20", "length_angstrom": 1.230}
{"bond": "N19-O21", "length_angstrom": 1.222}
{"bond": "C12-C4", "length_angstrom": 1.541}
{"bond": "C18:C14", "length_angstrom": 1.379}

{"angle": "C1-C2-O3", "value_degrees": 107.1}
{"angle": "C2-O3-C4", "value_degrees": 116.1}
{"angle": "O3-C4-Si5", "value_degrees": 109.2}
{"angle": "O3-C4-C9", "value_degrees": 114.1}
{"angle": "O3-C4-C12", "value_degrees": 106.7}
{"angle": "Si5-C4-C9", "value_degrees": 114.3}
{"angle": "Si5-C4-C12", "value_degrees": 110.6}
{"angle": "C9-C4-C12", "value_degrees": 101.4}
{"angle": "C4-Si5-C6", "value_degrees": 106.9}
{"angle": "C4-Si5-C7", "value_degrees": 110.6}
{"angle": "C4-Si5-C8", "value_degrees": 112.7}
{"angle": "C6-Si5-C7", "value_degrees": 111.3}
{"angle": "C6-Si5-C8", "value_degrees": 107.7}
{"angle": "C7-Si5-C8", "value_degrees": 107.7}

O=C(O)[C@@H](NF)c1ccc(C(F)(F)F)cc1

{"bond": "O1=C2", "length_angstrom": 1.202}
{"bond": "C2-O3", "length_angstrom": 1.339}
{"bond": "C2-C4", "length_angstrom": 1.520}
{"bond": "C4-N5", "length_angstrom": 1.455}
{"bond": "N5-F6", "length_angstrom": 1.431}
{"bond": "C4-C7", "length_angstrom": 1.513}
{"bond": "C7:C8", "length_angstrom": 1.394}
{"bond": "C8:C9", "length_angstrom": 1.389}
{"bond": "C9:C10", "length_angstrom": 1.390}
{"bond": "C10-C11", "length_angstrom": 1.501}
{"bond": "C11-F12", "length_angstrom": 1.336}
{"bond": "C11-F13", "length_angstrom": 1.336}
{"bond": "C11-F14", "length_angstrom": 1.340}
{"bond": "C10:C15", "length_angstrom": 1.390}
{"bond": "C15:C16", "length_angstrom": 1.388}
{"bond": "C16:C7", "length_angstrom": 1.392}

{"angle": "O1-C2-O3", "value_degrees": 124.2}
{"angle": "O1-C2-C4", "value_degrees": 123.9}
{"angle": "O3-C2-C4", "value_degrees": 111.9}
{"angle": "C2-C4-N5", "value_degrees": 111.6}
{"angle": "C2-C4-C7", "value_degrees": 110.4}
{"angle": "N5-C4-C7", "value_degrees": 107.5}
{"angle": "C4-N5-F6", "value_degrees": 104.4}
{"angle": "C4-C7-C8", "value_degrees": 120.7}
{"angle": "C4-C7-C16", "value_degrees": 119.6}
{"angle": "C8-C7-C16", "value_degrees": 119.6}
{"angle": "C7-C8-C9", "value_degrees": 120.2}
{"angle": "C8-C9-C10", "value_degrees": 119.7}
{"angle": "C9-C10-C11", "value_degrees": 119.7}
{"angle": "C9-C10-C15", "value_degrees": 120.5}

C=C[C@@H](OC(=O)CCCO)c1ccc(OC)cc1

{"bond": "C1=C2", "length_angstrom": 1.331}
{"bond": "C2-C3", "length_angstrom": 1.496}
{"bond": "C3-O4", "length_angstrom": 1.447}
{"bond": "O4-C5", "length_angstrom": 1.340}
{"bond": "C5=O6", "length_angstrom": 1.210}
{"bond": "C5-C7", "length_angstrom": 1.500}
{"bond": "C7-C8", "length_angstrom": 1.536}
{"bond": "C8-C9", "length_angstrom": 1.525}
{"bond": "C9-O10", "length_angstrom": 1.416}
{"bond": "C3-C11", "length_angstrom": 1.508}
{"bond": "C11:C12", "length_angstrom": 1.396}
{"bond": "C12:C13", "length_angstrom": 1.384}
{"bond": "C13:C14", "length_angstrom": 1.396}
{"bond": "C14-O15", "length_angstrom": 1.357}
{"bond": "O15-C16", "length_angstrom": 1.414}
{"bond": "C14:C17", "length_angstrom": 1.394}
{"bond": "C17:C18", "length_angstrom": 1.393}
{"bond": "C18:C11", "length_angstrom": 1.390}

{"angle": "C1-C2-C3", "value_degrees": 125.7}
{"angle": "C2-C3-O4", "value_degrees": 107.9}
{"angle": "C2-C3-C11", "value_degrees": 112.9}
{"angle": "O4-C3-C11", "value_degrees": 109.1}
{"angle": "C3-O4-C5", "value_degrees": 115.7}
{"angle": "O4-C5-O6", "value_degrees": 123.7}
{"angle": "O4-C5-C7", "value_degrees": 112.0}
{"angle": "O6-C5-C7", "value_degrees": 124.2}
{"angle": "C5-C7-C8", "value_degrees": 109.7}
{"angle": "C7-C8-C9", "value_degrees": 112.8}
{"angle": "C8-C9-O10", "value_degrees": 112.6}
{"angle": "C3-C11-C12", "value_degrees": 120.8}
{"angle": "C3-C11-C18", "value_degrees": 120.4}
{"angle": "C12-C11-C18", "value_degrees": 118.7}

Cc1nc(NS(=O)(=O)c2ccccc2)co1

{"bond": "C1-C2", "length_angstrom": 1.480}
{"bond": "C2:N3", "length_angstrom": 1.295}
{"bond": "N3:C4", "length_angstrom": 1.384}
{"bond": "C4-N5", "length_angstrom": 1.399}
{"bond": "N5-S6", "length_angstrom": 1.648}
{"bond": "S6=O7", "length_angstrom": 1.425}
{"bond": "S6=O8", "length_angstrom": 1.424}
{"bond": "S6-C9", "length_angstrom": 1.760}
{"bond": "C9:C10", "length_angstrom": 1.391}
{"bond": "C10:C11", "length_angstrom": 1.390}
{"bond": "C11:C12", "length_angstrom": 1.390}
{"bond": "C12:C13", "length_angstrom": 1.392}
{"bond": "C13:C14", "length_angstrom": 1.388}
{"bond": "C4:C15", "length_angstrom": 1.351}
{"bond": "C15:O16", "length_angstrom": 1.374}
{"bond": "O16:C2", "length_angstrom": 1.348}
{"bond": "C14:C9", "length_angstrom": 1.393}

{"angle": "C1-C2-N3", "value_degrees": 128.1}
{"angle": "C1-C2-O16", "value_degrees": 117.8}
{"angle": "N3-C2-O16", "value_degrees": 114.1}
{"angle": "C2-N3-C4", "value_degrees": 104.1}
{"angle": "N3-C4-N5", "value_degrees": 119.6}
{"angle": "N3-C4-C15", "value_degrees": 110.0}
{"angle": "N5-C4-C15", "value_degrees": 130.4}
{"angle": "C4-N5-S6", "value_degrees": 120.2}
{"angle": "N5-S6-O7", "value_degrees": 106.2}
{"angle": "N5-S6-O8", "value_degrees": 105.0}
{"angle": "N5-S6-C9", "value_degrees": 105.4}
{"angle": "O7-S6-O8", "value_degrees": 122.7}
{"angle": "O7-S6-C9", "value_degrees": 107.8}
{"angle": "O8-S6-C9", "value_degrees": 108.5}

NC/C(=N/[C@@H]1CCCC[C@@H]1O)[C@H]1C[C@@H](S(N)(=O)=O)N1

{"bond": "N1-C2", "length_angstrom": 1.466}
{"bond": "C2-C3", "length_angstrom": 1.504}
{"bond": "C3=N4", "length_angstrom": 1.275}
{"bond": "N4-C5", "length_angstrom": 1.458}
{"bond": "C5-C6", "length_angstrom": 1.528}
{"bond": "C6-C7", "length_angstrom": 1.525}
{"bond": "C7-C8", "length_angstrom": 1.525}
{"bond": "C8-C9", "length_angstrom": 1.525}
{"bond": "C9-C10", "length_angstrom": 1.518}
{"bond": "C10-O11", "length_angstrom": 1.416}
{"bond": "C3-C12", "length_angstrom": 1.517}
{"bond": "C12-C13", "length_angstrom": 1.544}
{"bond": "C13-C14", "length_angstrom": 1.541}
{"bond": "C14-S15", "length_angstrom": 1.780}
{"bond": "S15-N16", "length_angstrom": 1.645}
{"bond": "S15=O17", "length_angstrom": 1.428}
{"bond": "S15=O18", "length_angstrom": 1.432}
{"bond": "C14-N19", "length_angstrom": 1.464}
{"bond": "C10-C5", "length_angstrom": 1.532}
{"bond": "N19-C12", "length_angstrom": 1.500}

{"angle": "N1-C2-C3", "value_degrees": 108.0}
{"angle": "C2-C3-N4", "value_degrees": 117.7}
{"angle": "C2-C3-C12", "value_degrees": 119.3}
{"angle": "N4-C3-C12", "value_degrees": 122.9}
{"angle": "C3-N4-C5", "value_degrees": 121.0}
{"angle": "N4-C5-C6", "value_degrees": 108.6}
{"angle": "N4-C5-C10", "value_degrees": 107.0}
{"angle": "C6-C5-C10", "value_degrees": 111.1}
{"angle": "C5-C6-C7", "value_degrees": 111.0}
{"angle": "C6-C7-C8", "value_degrees": 110.8}
{"angle": "C7-C8-C9", "value_degrees": 110.8}
{"angle": "C8-C9-C10", "value_degrees": 111.8}
{"angle": "C9-C10-O11", "value_degrees": 108.2}
{"angle": "C9-C10-C5", "value_degrees": 111.3}

NC/C(=N/[C@@H]1CCCC[C@@H]1O)[C@H]1C[C@H](S(N)(=O)=O)N1

{"bond": "N1-C2", "length_angstrom": 1.448}
{"bond": "C2-C3", "length_angstrom": 1.515}
{"bond": "C3=N4", "length_angstrom": 1.273}
{"bond": "N4-C5", "length_angstrom": 1.456}
{"bond": "C5-C6", "length_angstrom": 1.528}
{"bond": "C6-C7", "length_angstrom": 1.525}
{"bond": "C7-C8", "length_angstrom": 1.525}
{"bond": "C8-C9", "length_angstrom": 1.524}
{"bond": "C9-C10", "length_angstrom": 1.518}
{"bond": "C10-O11", "length_angstrom": 1.417}
{"bond": "C3-C12", "length_angstrom": 1.510}
{"bond": "C12-C13", "length_angstrom": 1.550}
{"bond": "C13-C14", "length_angstrom": 1.540}
{"bond": "C14-S15", "length_angstrom": 1.786}
{"bond": "S15-N16", "length_angstrom": 1.646}
{"bond": "S15=O17", "length_angstrom": 1.432}
{"bond": "S15=O18", "length_angstrom": 1.428}
{"bond": "C14-N19", "length_angstrom": 1.457}
{"bond": "C10-C5", "length_angstrom": 1.532}
{"bond": "N19-C12", "length_angstrom": 1.486}

{"angle": "N1-C2-C3", "value_degrees": 116.3}
{"angle": "C2-C3-N4", "value_degrees": 119.1}
{"angle": "C2-C3-C12", "value_degrees": 116.7}
{"angle": "N4-C3-C12", "value_degrees": 124.1}
{"angle": "C3-N4-C5", "value_degrees": 121.1}
{"angle": "N4-C5-C6", "value_degrees": 109.5}
{"angle": "N4-C5-C10", "value_degrees": 106.9}
{"angle": "C6-C5-C10", "value_degrees": 110.9}
{"angle": "C5-C6-C7", "value_degrees": 110.9}
{"angle": "C6-C7-C8", "value_degrees": 110.8}
{"angle": "C7-C8-C9", "value_degrees": 110.8}
{"angle": "C8-C9-C10", "value_degrees": 111.8}
{"angle": "C9-C10-O11", "value_degrees": 108.4}
{"angle": "C9-C10-C5", "value_degrees": 111.4}